Calculated enthalpies of homolysis (isolated molecules, 298.15 K, machine-learned potential, ±1.7 kJ/mol)

**C=CC=CCF**

bond: radicals formed, enthalpy of homolysis (kJ/mol)
- C-C: [CH]=C + [CH]=CCF, 487.3
- C-C: [CH]=CC=C + [CH2]F, 430.8
- C-F: [CH2]C=CC=C + [F], 384.3
- C-H: [CH]=CC=CCF + [H], 468.0
- C-H: C=[C]C=CCF + [H], 424.5
- C-H: C=C[C]=CCF + [H], 428.4
- C-H: C=CC=[C]CF + [H], 464.1
- C-H: C=CC=C[CH]F + [H], 330.9

**C=CC=CCOC**

- C-C: [CH]=C + [CH]=CCOC, 486.1
- C-C: [CH]=CC=C + [CH2]OC, 409.8
- C-O: [CH2]C=CC=C + C[O], 272.0
- C-O: C=CC=CC[O] + [CH3], 351.1
- C-H: [CH]=CC=CCOC + [H], 467.8
- C-H: C=[C]C=CCOC + [H], 424.1
- C-H: C=C[C]=CCOC + [H], 426.9
- C-H: C=CC=[C]COC + [H], 461.3
- C-H: C=CC=C[CH]OC + [H], 316.9
- C-H: [CH2]OCC=CC=C + [H], 403.5

**C=CC=CCl**

- C-C: [CH]=C + [CH]=CCl, 489.5
- C-Cl: [CH]=CC=C + [Cl], 401.2
- C-H: [CH]=CC=CCl + [H], 469.9
- C-H: C=[C]C=CCl + [H], 421.0
- C-H: C=C[C]=CCl + [H], 433.6
- C-H: C=CC=[C]Cl + [H], 458.3

**C=CC=CO**

- C-C: [CH]=C + [CH]=CO, 489.7
- C-O: [CH]=CC=C + [OH], 460.3
- C-H: [CH]=CC=CO + [H], 468.0
- C-H: C=[C]C=CO + [H], 415.2
- C-H: C=C[C]=CO + [H], 438.8
- C-H: C=CC=[C]O + [H], 460.3
- O-H: C=CC=C[O] + [H], 316.9